Calculated bonds broken and formed (gas phase, 298.15 K, bond dissociation enthalpies in kcal/mol, ±0.4 kcal/mol)

C=NCP(C)C + Cl → C=NCP(C)CCl + [H][H]; broken C-H in C=NCP(C)C 98.7, Cl-H in Cl 103.0; formed C-Cl in C=NCP(C)CCl 78.4, H-H in [H][H] 104.1; ΔH 201.7 - 182.5 = 19.2 kcal/mol